# Bond dissociation enthalpies, computed (isolated molecules, 298.15 K, some bonds left out, machine-learned potential, ±0.5 kcal/mol)

## OCCc1ccncc1

bond,radicals formed,bond dissociation enthalpy (kcal/mol)
C-C,[CH2]O + [CH2]c1ccncc1,76.2
C-H,OC[CH]c1ccncc1 + [H],90.7
C-O,[OH] + [CH2]Cc1ccncc1,95.4
C-H,O[CH]Cc1ccncc1 + [H],95.8
C-C,[CH2]CO + [c]1ccncc1,103.6
O-H,[O]CCc1ccncc1 + [H],105.8
C-H,OCCc1c[c]ncc1 + [H],107.3
C-H,OCCc1[c]cncc1 + [H],113.1

## CC(C)(C)c1nc(C=O)cs1

bond,radicals formed,bond dissociation enthalpy (kcal/mol)
C-C,[CH3] + C[C](C)c1nc(C=O)cs1,76.2
C-H,CC(C)(C)c1nc([C]=O)cs1 + [H],92.2
C-C,CC(C)(C)c1n[c]cs1 + [CH]=O,100.2
C-C,C[C](C)C + O=Cc1cs[c]n1,102.3
C-H,[CH2]C(C)(C)c1nc(C=O)cs1 + [H],102.6
C-H,CC(C)(C)c1nc(C=O)[c]s1 + [H],119.7

## Oc1cccc(C=CCBr)c1

bond,radicals formed,bond dissociation enthalpy (kcal/mol)
C-Br,[CH2]C=Cc1cccc(O)c1 + [Br],52.0
C-H,Oc1cccc(C=C[CH]Br)c1 + [H],81.6
O-H,[O]c1cccc(C=CCBr)c1 + [H],88.4
C-C,[CH]=Cc1cccc(O)c1 + [CH2]Br,101.1
C-H,Oc1cccc([C]=CCBr)c1 + [H],104.6
C-H,Oc1cccc(C=[C]CBr)c1 + [H],107.2
C-O,[OH] + BrCC=Cc1c[c]ccc1,111.5
C-H,Oc1c[c]cc(C=CCBr)c1 + [H],112.8
C-H,Oc1[c]c(C=CCBr)ccc1 + [H],112.9
C-H,Oc1cc[c]c(C=CCBr)c1 + [H],113.3
C-H,Oc1[c]ccc(C=CCBr)c1 + [H],113.7
C-C,Oc1c[c]ccc1 + [CH]=CCBr,117.5

## CC(C[SiH3])OC(=O)Cc1cccs1

bond,radicals formed,bond dissociation enthalpy (kcal/mol)
C-C,CC(C[SiH3])O[C]=O + [CH2]c1cccs1,77.6
C-H,CC(C[SiH3])OC(=O)[CH]c1cccs1 + [H],80.9
C-C,C[CH]OC(=O)Cc1cccs1 + [CH2][SiH3],87.7
C-Si,[CH2]C(C)OC(=O)Cc1cccs1 + [SiH3],87.7
C-C,[CH3] + O=C(Cc1cccs1)O[CH]C[SiH3],89.1
C-O,C[CH]C[SiH3] + [O]C(=O)Cc1cccs1,89.9
Si-H,CC(C[SiH2])OC(=O)Cc1cccs1 + [H],92.7
C-H,C[C](C[SiH3])OC(=O)Cc1cccs1 + [H],97.3
C-H,CC([CH][SiH3])OC(=O)Cc1cccs1 + [H],97.7
C-O,CC([O])C[SiH3] + O=[C]Cc1cccs1,102.0
C-H,[CH2]C(C[SiH3])OC(=O)Cc1cccs1 + [H],102.9
C-C,[CH2]C(=O)OC(C)C[SiH3] + [c]1cccs1,103.7
C-H,CC(C[SiH3])OC(=O)Cc1c[c]cs1 + [H],115.5
C-H,CC(C[SiH3])OC(=O)Cc1[c]ccs1 + [H],115.6
C-H,CC(C[SiH3])OC(=O)Cc1cc[c]s1 + [H],117.7

## CCP

bond,radicals formed,bond dissociation enthalpy (kcal/mol)
C-P,[CH2]C + [PH2],70.1
P-H,CC[PH] + [H],81.7
C-C,[CH3] + [CH2]P,85.4
C-H,C[CH]P + [H],96.1
C-H,[CH2]CP + [H],99.5

## C#CCC(C)CBr

bond,radicals formed,bond dissociation enthalpy (kcal/mol)
C-Br,C#CCC([CH2])C + [Br],72.0
C-C,C#C[CH2] + C[CH]CBr,74.8
C-C,C#CC[CH]CBr + [CH3],87.3
C-H,C#C[CH]C(C)CBr + [H],90.0
C-C,C#CC[CH]C + [CH2]Br,90.2
C-H,C#CC[C](C)CBr + [H],94.1
C-H,C#CCC(C)[CH]Br + [H],99.5
C-H,C#CCC([CH2])CBr + [H],101.9
C-C,[C]#C + [CH2]C(C)CBr,126.0
C-H,[C]#CCC(C)CBr + [H],133.2

## C[Si](C)(C)OB(O)c1cccs1

bond,radicals formed,bond dissociation enthalpy (kcal/mol)
C-Si,[CH3] + C[Si](C)OB(O)c1cccs1,94.9
C-H,[CH2][Si](C)(C)OB(O)c1cccs1 + [H],101.6
C-H,C[Si](C)(C)OB(O)c1[c]ccs1 + [H],114.2
O-H,C[Si](C)(C)OB([O])c1cccs1 + [H],115.3
C-H,C[Si](C)(C)OB(O)c1c[c]cs1 + [H],115.3
C-H,C[Si](C)(C)OB(O)c1cc[c]s1 + [H],117.4
C-B,C[Si](C)(C)O[B]O + [c]1cccs1,126.3
O-Si,C[Si](C)C + [O]B(O)c1cccs1,132.6
B-O,C[Si](C)(C)O[B]c1cccs1 + [OH],146.6
B-O,C[Si](C)(C)[O] + O[B]c1cccs1,150.5

## C=NOC(=O)CN(C)C

bond,radicals formed,bond dissociation enthalpy (kcal/mol)
C-O,C=N[O] + CN(C)C[C]=O,69.6
C-N,[CH2]C(=O)ON=C + C[N]C,74.4
C-N,C=NOC(=O)C[N]C + [CH3],80.2
C-H,C=NOC(=O)[CH]N(C)C + [H],80.6
C-C,C=NO[C]=O + [CH2]N(C)C,81.5
C-H,[CH2]N(C)CC(=O)ON=C + [H],92.9
C-H,[CH]=NOC(=O)CN(C)C + [H],104.5